**Bond strengths (computed, gas phase, 298.15 K, some bonds left out, machine-learned potential, ±0.02 eV)**

**[N-]=[N+]=NC=CC(F)F**

bond: radicals formed, bond dissociation enthalpy (eV)
C-N: [N]=[N+]=[N-] + [CH]=CC(F)F, 3.745
C-H: [N-]=[N+]=NC=C[C](F)F + [H], 3.823
C-F: [N-]=[N+]=NC=C[CH]F + [F], 4.425
C-C: [CH]=CN=[N+]=[N-] + F[CH]F, 4.600
C-H: [N-]=[N+]=N[C]=CC(F)F + [H], 4.699
C-H: [N-]=[N+]=NC=[C]C(F)F + [H], 5.010

**[N-]=[N+]=NC=CC(N)=O**

C-N: [N]=[N+]=[N-] + [CH]=CC(N)=O, 3.790
C-N: [N-]=[N+]=NC=C[C]=O + [NH2], 4.255
C-C: [CH]=CN=[N+]=[N-] + N[C]=O, 4.424
N-H: [N-]=[N+]=NC=CC([NH])=O + [H], 4.837
C-H: [N-]=[N+]=NC=[C]C(N)=O + [H], 4.914